Computed reaction enthalpies from bond strengths (gas phase, 298.15 K, bond dissociation enthalpies in kJ/mol, ±2 kJ/mol):

O=CC(=O)C=CCO + hydrogen sulfide, S → OCC=CS + glyoxal, O=CC=O: ΔH 53.7 kJ/mol
  broken: C-C in O=CC(=O)C=CCO 402.9, S-H in hydrogen sulfide, S 380.5
  formed: C-S in OCC=CS 363.1, C-H in glyoxal, O=CC=O 366.6

O=CC=CC(O)CCO + hydrogen peroxide, OO → water, O + O=CC=C(O)C(O)CCO: ΔH -330.8 kJ/mol
  broken: H-C in O=CC=CC(O)CCO 455.4, O-O in hydrogen peroxide, OO 209.5
  formed: H-O in water, O 496.4, C-O in O=CC=C(O)C(O)CCO 499.3